**Bonds broken and formed, calculated (isolated molecules, 298.15 K, bond dissociation enthalpies in kJ/mol, machine-learned potential, ±1.8 kJ/mol)**

CC(=O)C=NO + ammonia, N → hydroxylamine, NO + CC(=O)C=N
Broken: O-N in CC(=O)C=NO 262, N-H in ammonia, N 449
Formed: O-N in hydroxylamine, NO 266, N-H in CC(=O)C=N 377
ΔH = 711 - 643 = 68 kJ/mol